Calculated bonds broken and formed (gas phase, 298.15 K, bond dissociation enthalpies in kJ/mol, ±2 kJ/mol)

NC1CCC(N)CC1 + S -> NS + NC1CCCCC1; broken N-C in NC1CCC(N)CC1 363.2, S-H in S 380.5; formed N-S in NS 278.6, C-H in NC1CCCCC1 414.7; ΔH 743.7 - 693.3 = 50.4 kJ/mol